Calculated conformers (isolated molecules, atoms numbered as in the SMILES, hydrogens last, ±0.4 kJ/mol)

C#CCCC(=S)OCSC

conformer: shape | energy above the lowest (kJ/mol)
1: C2-C3-C4-C5 -61°; C3-C4-C5-S6 -71°; C4-C5-O7-C8 -175°; C5-O7-C8-S9 175°; O7-C8-S9-C10 -69° | 0.00
2: C2-C3-C4-C5 -177°; C3-C4-C5-S6 -92°; C4-C5-O7-C8 -173°; C5-O7-C8-S9 82°; O7-C8-S9-C10 73° | 0.50
3: C2-C3-C4-C5 -179°; C3-C4-C5-S6 -103°; C4-C5-O7-C8 -178°; C5-O7-C8-S9 178°; O7-C8-S9-C10 70° | 2.53
4: C2-C3-C4-C5 -61°; C3-C4-C5-S6 126°; C4-C5-O7-C8 179°; C5-O7-C8-S9 179°; O7-C8-S9-C10 -72° | 3.32

C#CCCC(=S)OCc1ccc(C#N)cc1

1: C2-C3-C4-C5 -56°; C3-C4-C5-S6 141°; C4-C5-O7-C8 176°; C5-O7-C8-C9 -167°; O7-C8-C9-C10 52° | 0.00
2: C2-C3-C4-C5 58°; C3-C4-C5-S6 -128°; C4-C5-O7-C8 -175°; C5-O7-C8-C9 79°; O7-C8-C9-C10 -126° | 0.25
3: C2-C3-C4-C5 61°; C3-C4-C5-S6 74°; C4-C5-O7-C8 175°; C5-O7-C8-C9 -174°; O7-C8-C9-C10 -79° | 2.88
4: C2-C3-C4-C5 178°; C3-C4-C5-S6 101°; C4-C5-O7-C8 177°; C5-O7-C8-C9 -180°; O7-C8-C9-C10 -86° | 3.85

C#CCCC(=S)OCc1ccc(C(F)(F)F)cc1

1: C2-C3-C4-C5 -58°; C3-C4-C5-S6 -66°; C4-C5-O7-C8 -171°; C5-O7-C8-C9 90°; O7-C8-C9-C10 -104° | 0.00
2: C2-C3-C4-C5 -56°; C3-C4-C5-S6 141°; C4-C5-O7-C8 176°; C5-O7-C8-C9 -166°; O7-C8-C9-C10 51° | 0.47
3: C2-C3-C4-C5 -58°; C3-C4-C5-S6 129°; C4-C5-O7-C8 176°; C5-O7-C8-C9 -79°; O7-C8-C9-C10 -53° | 1.13
4: C2-C3-C4-C5 -60°; C3-C4-C5-S6 134°; C4-C5-O7-C8 180°; C5-O7-C8-C9 -77°; O7-C8-C9-C10 139° | 1.17
5: C2-C3-C4-C5 -179°; C3-C4-C5-S6 -100°; C4-C5-O7-C8 -178°; C5-O7-C8-C9 180°; O7-C8-C9-C10 -92° | 3.85

C#CCCOC(=S)CC(=C)C

1: C2-C3-C4-O5 180°; C3-C4-O5-C6 -179°; C4-O5-C6-S7 -1°; O5-C6-C8-C9 -71°; C6-C8-C9-C10 115° | 0.00
2: C2-C3-C4-O5 65°; C3-C4-O5-C6 -177°; C4-O5-C6-S7 -1°; O5-C6-C8-C9 -86°; C6-C8-C9-C10 -113° | 0.45
3: C2-C3-C4-O5 -66°; C3-C4-O5-C6 -180°; C4-O5-C6-S7 -1°; O5-C6-C8-C9 -72°; C6-C8-C9-C10 111° | 1.06
4: C2-C3-C4-O5 -63°; C3-C4-O5-C6 -84°; C4-O5-C6-S7 -1°; O5-C6-C8-C9 -93°; C6-C8-C9-C10 -112° | 1.06
5: C2-C3-C4-O5 -180°; C3-C4-O5-C6 178°; C4-O5-C6-S7 1°; O5-C6-C8-C9 92°; C6-C8-C9-C10 116° | 1.57

C#CCCOC(=S)CC(C)C

1: C2-C3-C4-O5 -58°; C3-C4-O5-C6 -82°; C4-O5-C6-S7 -4°; O5-C6-C8-C9 -63°; C6-C8-C9-C10 -60° | 0.00
2: C2-C3-C4-O5 64°; C3-C4-O5-C6 -174°; C4-O5-C6-S7 -2°; O5-C6-C8-C9 -101°; C6-C8-C9-C10 -178° | 0.06
3: C2-C3-C4-O5 180°; C3-C4-O5-C6 -179°; C4-O5-C6-S7 -1°; O5-C6-C8-C9 -105°; C6-C8-C9-C10 59° | 0.12
4: C2-C3-C4-O5 -62°; C3-C4-O5-C6 -83°; C4-O5-C6-S7 -1°; O5-C6-C8-C9 -106°; C6-C8-C9-C10 -176° | 0.43
5: C2-C3-C4-O5 -65°; C3-C4-O5-C6 178°; C4-O5-C6-S7 1°; O5-C6-C8-C9 -64°; C6-C8-C9-C10 177° | 1.74

C#CCCOC(=S)CC=O

1: C2-C3-C4-O5 -175°; C3-C4-O5-C6 -83°; C4-O5-C6-S7 -6°; O5-C6-C8-C9 -77°; C6-C8-C9-O10 2° | 0.00
2: C2-C3-C4-O5 63°; C3-C4-O5-C6 -173°; C4-O5-C6-S7 -3°; O5-C6-C8-C9 -64°; C6-C8-C9-O10 -139° | 0.93
3: C2-C3-C4-O5 179°; C3-C4-O5-C6 177°; C4-O5-C6-S7 4°; O5-C6-C8-C9 75°; C6-C8-C9-O10 0° | 1.10
4: C2-C3-C4-O5 66°; C3-C4-O5-C6 180°; C4-O5-C6-S7 -1°; O5-C6-C8-C9 107°; C6-C8-C9-O10 -131° | 1.18
5: C2-C3-C4-O5 -66°; C3-C4-O5-C6 -179°; C4-O5-C6-S7 -3°; O5-C6-C8-C9 -76°; C6-C8-C9-O10 1° | 1.33